## Isomers of C17H26ClN3OS, computed (gas phase, 298.15 K, ±4 kJ/mol)

| isomer | ΔH relative to the lowest isomer listed (kJ/mol) |
| --- | --- |
| CC[C@H](C)c1c(N(C)[C@@H](C)Oc2nscc2Cl)ccn1C(C)C | 0 |
| CC(C)(C)[C@H]1CCC[C@H](CO[C@H]2Cc3nc(Cl)ncc32)[C@]1(N)S | 84 |